**Calculated reaction enthalpies from bond strengths (gas phase, 298.15 K, bond dissociation enthalpies in kcal/mol, machine-learned potential, ±0.7 kcal/mol)**

C#Cc1c[nH]c2cc(Cc3ccccc3)ccc12 + ClCl (chlorine) -> C#Cc1c[nH]c2c(Cl)c(Cc3ccccc3)ccc12 + Cl (hydrogen chloride): ΔH -30.8 kcal/mol
  broken: C-H in C#Cc1c[nH]c2cc(Cc3ccccc3)ccc12 113.6, Cl-Cl in ClCl (chlorine) 57.8
  formed: C-Cl in C#Cc1c[nH]c2c(Cl)c(Cc3ccccc3)ccc12 99.2, H-Cl in Cl (hydrogen chloride) 103.0